## Bond strengths (computed, isolated molecules, 298.15 K, ±0.6 kcal/mol)

### CC(=O)Oc1ccc2nc(F)[nH]c2c1

bond: radicals formed; bond dissociation enthalpy (kcal/mol)
- C-C: [CH3] + O=[C]Oc1ccc2nc(F)[nH]c2c1; 93.4
- C-O: C[C]=O + [O]c1ccc2nc(F)[nH]c2c1; 73.4
- C-O: CC([O])=O + Fc1nc2cc[c]cc2[nH]1; 99.9
- C-F: CC(=O)Oc1ccc2n[c][nH]c2c1 + [F]; 129.9
- C-H: [CH2]C(=O)Oc1ccc2nc(F)[nH]c2c1 + [H]; 98.5
- C-H: CC(=O)Oc1[c]cc2nc(F)[nH]c2c1 + [H]; 114.7
- C-H: CC(=O)Oc1c[c]c2nc(F)[nH]c2c1 + [H]; 115.1
- N-H: CC(=O)Oc1ccc2c(c1)[N]C(F)=N2 + [H]; 94.3
- C-H: CC(=O)Oc1[c]c2[nH]c(F)nc2cc1 + [H]; 114.0

### CC(=O)Oc1ccc2nc(N(C)C)[nH]c2c1

- C-C: [CH3] + CN(C)c1nc2ccc(O[C]=O)cc2[nH]1; 92.6
- C-O: C[C]=O + CN(C)c1nc2ccc([O])cc2[nH]1; 70.0
- C-O: CC([O])=O + CN(C)c1nc2cc[c]cc2[nH]1; 100.1
- C-N: CC(=O)Oc1ccc2n[c][nH]c2c1 + C[N]C; 104.2
- C-N: C[N]c1nc2ccc(OC(C)=O)cc2[nH]1 + [CH3]; 67.9
- C-H: [CH2]C(=O)Oc1ccc2nc(N(C)C)[nH]c2c1 + [H]; 98.4
- C-H: CC(=O)Oc1[c]cc2nc(N(C)C)[nH]c2c1 + [H]; 114.8
- C-H: CC(=O)Oc1c[c]c2nc(N(C)C)[nH]c2c1 + [H]; 114.7
- C-H: [CH2]N(C)c1nc2ccc(OC(C)=O)cc2[nH]1 + [H]; 91.2
- N-H: CC(=O)Oc1ccc2c(c1)[N]C(N(C)C)=N2 + [H]; 82.3
- C-H: CC(=O)Oc1[c]c2[nH]c(N(C)C)nc2cc1 + [H]; 113.8

### CC(=O)Oc1ccc2nc(S(C)(=O)=O)[nH]c2c1

- C-C: [CH3] + CS(=O)(=O)c1nc2ccc(O[C]=O)cc2[nH]1; 93.6
- C-O: C[C]=O + CS(=O)(=O)c1nc2ccc([O])cc2[nH]1; 74.6
- C-O: CC([O])=O + CS(=O)(=O)c1nc2cc[c]cc2[nH]1; 100.0
- C-S: CC(=O)Oc1ccc2n[c][nH]c2c1 + C[S](=O)=O; 83.3
- C-S: CC(=O)Oc1ccc2nc([S](=O)=O)[nH]c2c1 + [CH3]; 74.5
- C-H: [CH2]C(=O)Oc1ccc2nc(S(C)(=O)=O)[nH]c2c1 + [H]; 98.5
- C-H: CC(=O)Oc1[c]cc2nc(S(C)(=O)=O)[nH]c2c1 + [H]; 114.6
- C-H: CC(=O)Oc1c[c]c2nc(S(C)(=O)=O)[nH]c2c1 + [H]; 115.2
- C-H: [CH2]S(=O)(=O)c1nc2ccc(OC(C)=O)cc2[nH]1 + [H]; 104.9
- N-H: CC(=O)Oc1ccc2c(c1)[N]C(S(C)(=O)=O)=N2 + [H]; 102.5
- C-H: CC(=O)Oc1[c]c2[nH]c(S(C)(=O)=O)nc2cc1 + [H]; 114.1

### CC(=O)Oc1ccc2nc([N+](=O)[O-])[nH]c2c1

- C-C: [CH3] + O=[C]Oc1ccc2nc([N+](=O)[O-])[nH]c2c1; 94.0
- C-O: C[C]=O + [O]c1ccc2nc([N+](=O)[O-])[nH]c2c1; 74.8
- C-O: CC([O])=O + O=[N+]([O-])c1nc2cc[c]cc2[nH]1; 100.0
- C-H: [CH2]C(=O)Oc1ccc2nc([N+](=O)[O-])[nH]c2c1 + [H]; 98.5
- C-H: CC(=O)Oc1[c]cc2nc([N+](=O)[O-])[nH]c2c1 + [H]; 114.7
- C-H: CC(=O)Oc1c[c]c2nc([N+](=O)[O-])[nH]c2c1 + [H]; 115.6
- N-H: CC(=O)Oc1ccc2c(c1)[N]C([N+](=O)[O-])=N2 + [H]; 104.3
- C-H: CC(=O)Oc1[c]c2[nH]c([N+](=O)[O-])nc2cc1 + [H]; 114.1
- C-N: CC(=O)Oc1ccc2n[c][nH]c2c1 + O=[N+][O-]; 71.8

### CC(=O)Oc1nc2ccc(C#N)cc2[nH]1

- C-C: [CH3] + N#Cc1ccc2nc(O[C]=O)[nH]c2c1; 96.9
- C-O: C[C]=O + N#Cc1ccc2nc([O])[nH]c2c1; 69.3
- C-O: CC([O])=O + N#Cc1ccc2n[c][nH]c2c1; 107.0
- C-C: CC(=O)Oc1nc2cc[c]cc2[nH]1 + [C]#N; 134.9
- C-H: [CH2]C(=O)Oc1nc2ccc(C#N)cc2[nH]1 + [H]; 98.2
- C-H: CC(=O)Oc1nc2[c]cc(C#N)cc2[nH]1 + [H]; 115.3
- C-H: CC(=O)Oc1nc2c[c]c(C#N)cc2[nH]1 + [H]; 114.8
- C-H: CC(=O)Oc1nc2ccc(C#N)[c]c2[nH]1 + [H]; 115.5
- N-H: CC(=O)OC1=Nc2ccc(C#N)cc2[N]1 + [H]; 102.3

### CC(=O)Oc1nc2ccc(C(C)(C)C)cc2[nH]1

- C-C: [CH3] + CC(C)(C)c1ccc2nc(O[C]=O)[nH]c2c1; 95.9
- C-O: C[C]=O + CC(C)(C)c1ccc2nc([O])[nH]c2c1; 65.6
- C-O: CC([O])=O + CC(C)(C)c1ccc2n[c][nH]c2c1; 106.1
- C-C: CC(=O)Oc1nc2cc[c]cc2[nH]1 + C[C](C)C; 98.6
- C-C: C[C](C)c1ccc2nc(OC(C)=O)[nH]c2c1 + [CH3]; 75.8
- C-H: [CH2]C(=O)Oc1nc2ccc(C(C)(C)C)cc2[nH]1 + [H]; 98.1
- C-H: CC(=O)Oc1nc2[c]cc(C(C)(C)C)cc2[nH]1 + [H]; 114.3
- C-H: CC(=O)Oc1nc2c[c]c(C(C)(C)C)cc2[nH]1 + [H]; 111.7
- C-H: [CH2]C(C)(C)c1ccc2nc(OC(C)=O)[nH]c2c1 + [H]; 102.2
- C-H: CC(=O)Oc1nc2ccc(C(C)(C)C)[c]c2[nH]1 + [H]; 112.5
- N-H: CC(=O)OC1=Nc2ccc(C(C)(C)C)cc2[N]1 + [H]; 97.6